Enthalpies of isomers, calculated (isolated molecules, 298.15 K, machine-learned potential, ±0.009 eV):

**C7H9NO3**

isomer	ΔH relative to the lowest isomer listed (eV)
O=C(O)[C@@H]1C(=O)N[C@@H]1C1CC1	0.063
O=C(O)[C@@H]1C(=O)N[C@H]1C1CC1	0.000

**C9H16N2O2**

isomer	ΔH relative to the lowest isomer listed (eV)
O=[N+]([O-])N[C@@H]1CCC[C@@H](C2CC2)C1	0.053
O=[N+]([O-])N[C@@H]1CCC[C@H](C2CC2)C1	0.000

**C8H11FO2**

isomer	ΔH relative to the lowest isomer listed (eV)
C=CO[C@@H](/C=C\[C@H]1CO1)CF	0.078
C=CO[C@@H](/C=C\[C@@H]1CO1)CF	0.060
C=CO[C@@H](/C=C/[C@@H]1CO1)CF	0.004
C=CO[C@@H](/C=C/[C@H]1CO1)CF	0.000

**C9H19PSi**

isomer	ΔH relative to the lowest isomer listed (eV)
CP(C)/C=C\C=C/[Si](C)(C)C	0.128
CP(C)/C=C/C=C\[Si](C)(C)C	0.071
CP(C)/C=C\C=C\[Si](C)(C)C	0.036
CP(C)/C=C/C=C/[Si](C)(C)C	0.000

**C5H13PSi**

isomer	ΔH relative to the lowest isomer listed (eV)
CP(C)/C=C\C[SiH3]	0.016
CP(C)/C=C/C[SiH3]	0.000

**C6H10ClF**

isomer	ΔH relative to the lowest isomer listed (eV)
F[C@@H]1CC[C@H](CCl)C1	0.006
F[C@@H]1CC[C@@H](CCl)C1	0.000

**C16H26F3NO**

isomer	ΔH relative to the lowest isomer listed (eV)
N/C(=C(/F)[C@@H]1CCCC[C@@H]1C(F)F)[C@@H]1CCCCCCO1	0.083
N/C(=C(/F)[C@@H]1CCCC[C@@H]1C(F)F)[C@H]1CCCCCCO1	0.042
N/C(=C(/F)[C@@H]1CCCC[C@H]1C(F)F)[C@H]1CCCCCCO1	0.000

**C6H7NO4**

isomer	ΔH relative to the lowest isomer listed (eV)
NC(=O)[C@@H]1C[C@H](C=O)C(=O)O1	0.020
NC(=O)[C@@H]1C[C@@H](C=O)C(=O)O1	0.000